**Computed conformers (isolated molecules, atoms numbered as in the SMILES, hydrogens last, from a machine-learned potential, ±0.1 kcal/mol)**

C=CO[C@H](C#N)/C=C\c1ccc(Cl)cc1

conformer	shape	energy above the lowest (kcal/mol)
1	C1-C2-O3-C4 3°; C2-O3-C4-C5 -72°; O3-C4-C7-C8 -138°; C7-C8-C9-C10 -43°	0.00
2	C1-C2-O3-C4 -1°; C2-O3-C4-C5 -160°; O3-C4-C7-C8 -135°; C7-C8-C9-C10 -44°	0.39
3	C1-C2-O3-C4 172°; C2-O3-C4-C5 -68°; O3-C4-C7-C8 -139°; C7-C8-C9-C10 -41°	1.94
4	C1-C2-O3-C4 -3°; C2-O3-C4-C5 59°; O3-C4-C7-C8 -134°; C7-C8-C9-C10 -41°	2.40

C=CO[C@H](C)/C=C/C#CC

conformer	shape	energy above the lowest (kcal/mol)
1	C1-C2-O3-C4 -7°; C2-O3-C4-C5 -158°; O3-C4-C6-C7 7°	0.00
2	C1-C2-O3-C4 175°; C2-O3-C4-C5 -170°; O3-C4-C6-C7 -124°	0.76
3	C1-C2-O3-C4 0°; C2-O3-C4-C5 -80°; O3-C4-C6-C7 -125°	0.78
4	C1-C2-O3-C4 -1°; C2-O3-C4-C5 -157°; O3-C4-C6-C7 132°	1.07
5	C1-C2-O3-C4 0°; C2-O3-C4-C5 -80°; O3-C4-C6-C7 131°	1.25

C=CO[C@H](C)/C=C\C#CC

conformer	shape	energy above the lowest (kcal/mol)
1	C1-C2-O3-C4 0°; C2-O3-C4-C5 -164°; O3-C4-C6-C7 -136°	0.00
2	C1-C2-O3-C4 -174°; C2-O3-C4-C5 -169°; O3-C4-C6-C7 -120°	1.43
3	C1-C2-O3-C4 0°; C2-O3-C4-C5 -81°; O3-C4-C6-C7 -146°	1.46
4	C1-C2-O3-C4 167°; C2-O3-C4-C5 -75°; O3-C4-C6-C7 -147°	2.55
5	C1-C2-O3-C4 163°; C2-O3-C4-C5 -76°; O3-C4-C6-C7 -142°	2.56

C=CO[C@H](C)/C=C/C(=O)OC

conformer	shape	energy above the lowest (kcal/mol)
1	C1-C2-O3-C4 -6°; C2-O3-C4-C5 -158°; O3-C4-C6-C7 7°; C6-C7-C8-O9 1°; C7-C8-O10-C11 179°	0.00
2	C1-C2-O3-C4 -1°; C2-O3-C4-C5 -164°; O3-C4-C6-C7 -137°; C6-C7-C8-O9 4°; C7-C8-O10-C11 180°	0.58
3	C1-C2-O3-C4 -1°; C2-O3-C4-C5 -165°; O3-C4-C6-C7 -137°; C6-C7-C8-O9 -176°; C7-C8-O10-C11 -179°	0.97
4	C1-C2-O3-C4 0°; C2-O3-C4-C5 -81°; O3-C4-C6-C7 -128°; C6-C7-C8-O9 3°; C7-C8-O10-C11 180°	1.45
5	C1-C2-O3-C4 -168°; C2-O3-C4-C5 -170°; O3-C4-C6-C7 -125°; C6-C7-C8-O9 2°; C7-C8-O10-C11 179°	1.65

C=CO[C@H](C)/C=C\C(=O)OC

conformer	shape	energy above the lowest (kcal/mol)
1	C1-C2-O3-C4 -1°; C2-O3-C4-C5 -167°; O3-C4-C6-C7 -158°; C6-C7-C8-O9 -7°; C7-C8-O10-C11 180°	0.00
2	C1-C2-O3-C4 0°; C2-O3-C4-C5 -81°; O3-C4-C6-C7 -155°; C6-C7-C8-O9 -7°; C7-C8-O10-C11 180°	0.90
3	C1-C2-O3-C4 -166°; C2-O3-C4-C5 -167°; O3-C4-C6-C7 -151°; C6-C7-C8-O9 -11°; C7-C8-O10-C11 -180°	1.69
4	C1-C2-O3-C4 -1°; C2-O3-C4-C5 -167°; O3-C4-C6-C7 -158°; C6-C7-C8-O9 174°; C7-C8-O10-C11 180°	1.75

C=CO[C@H](C)/C=C/CC(C)=O

conformer	shape	energy above the lowest (kcal/mol)
1	C1-C2-O3-C4 -2°; C2-O3-C4-C5 -164°; O3-C4-C6-C7 -133°; C6-C7-C8-C9 -127°; C7-C8-C9-C10 168°	0.00
2	C1-C2-O3-C4 -165°; C2-O3-C4-C5 -169°; O3-C4-C6-C7 -118°; C6-C7-C8-C9 -112°; C7-C8-C9-C10 83°	0.66
3	C1-C2-O3-C4 -6°; C2-O3-C4-C5 -159°; O3-C4-C6-C7 11°; C6-C7-C8-C9 -125°; C7-C8-C9-C10 171°	0.80
4	C1-C2-O3-C4 -1°; C2-O3-C4-C5 -80°; O3-C4-C6-C7 -128°; C6-C7-C8-C9 124°; C7-C8-C9-C10 -169°	0.94
5	C1-C2-O3-C4 -8°; C2-O3-C4-C5 -157°; O3-C4-C6-C7 2°; C6-C7-C8-C9 123°; C7-C8-C9-C10 -176°	1.02